# Computed enthalpies of isomers (gas phase, 298.15 K)

## C12H12O3 (±0.011 eV)

isomer	ΔH relative to the lowest isomer listed (eV)
CC(=O)O/C=C/C(=O)Cc1ccccc1	0.000
CC(=O)O/C=C\C(=O)Cc1ccccc1	0.062

## C7H6F3NO2S (±0.03 eV)

isomer	ΔH relative to the lowest isomer listed (eV)
CC(=O)Nc1ccc(OC(F)(F)F)s1	0.000
CS(=O)(=O)c1cccc(C(F)(F)F)n1	0.415
CS(=O)(=O)c1cncc(C(F)(F)F)c1	0.469
CS(=O)(=O)c1cnccc1C(F)(F)F	0.692

## C4H5FO4 (±0.018 eV)

isomer	ΔH relative to the lowest isomer listed (eV)
O=C(O)C[C@H](F)C(=O)O	0.000
O=C(O)CC(=O)OCF	0.290
O=CCOC(=O)OCF	1.237
O=C[C@H](O)C(=O)OCF	1.403

## C5H11NO3 (±0.008 eV)

isomer	ΔH relative to the lowest isomer listed (eV)
CN(C)[C@H](O)[C@H](O)C=O	0.000
CN(C)[C@H](O)[C@@H](O)C=O	0.021

## C4H8N2O2 (±0.008 eV)

isomer	ΔH relative to the lowest isomer listed (eV)
CC(=O)N/C(C)=N\O	0.000
CC(=O)N/C(C)=N/O	0.167

## C16H11F2NO (±0.04 eV)

isomer	ΔH relative to the lowest isomer listed (eV)
FC(F)c1cocc1/C=N/c1cccc2ccccc12	0.000
FC(F)c1ccccc1/C=N/OC#Cc1ccccc1	3.276

## C12H18N2O (±0.03 eV)

isomer	ΔH relative to the lowest isomer listed (eV)
CC(C)(C)c1cccc(C(=O)NCN)c1	0.000
CC(C)c1cccc(C(=O)NCCN)c1	0.118
CC(C)CNC(=O)c1cccc(CN)c1	0.165
CCc1cccc(C(=O)NCN(C)C)c1	0.581
CCCNC(=O)c1cccc(N(C)C)c1	0.592

## C12H19NSi (±0.03 eV)

isomer	ΔH relative to the lowest isomer listed (eV)
C[Si](C)(C)c1cccc2c1CNCC2	0.000
C[Si](C)(C)C/C=C/c1ccc(N)cc1	0.113
C/C(=C\c1ccc(N)cc1)[Si](C)(C)C	0.177
Cc1ccc(/C=N/C[Si](C)(C)C)cc1	0.218
Cc1ccc(C/N=C/[Si](C)(C)C)cc1	0.563